Bond strengths (calculated, isolated molecules, 298.15 K, ±0.6 kcal/mol)

CCc1cccc(-c2ccc([N+](=O)[O-])cc2)c1:

| bond | radicals formed | bond dissociation enthalpy (kcal/mol) |
| --- | --- | --- |
| C-N | CCc1cccc(-c2cc[c]cc2)c1 + O=[N+][O-] | 74.3 |
| C-C | methyl radical, [CH3] + [CH2]c1cccc(-c2ccc([N+](=O)[O-])cc2)c1 | 77.9 |
| C-H | C[CH]c1cccc(-c2ccc([N+](=O)[O-])cc2)c1 + hydrogen atom, [H] | 87.5 |
| C-H | [CH2]Cc1cccc(-c2ccc([N+](=O)[O-])cc2)c1 + hydrogen atom, [H] | 101.8 |
| C-C | ethyl radical, [CH2]C + O=[N+]([O-])c1ccc(-c2c[c]ccc2)cc1 | 102.7 |
| C-H | CCc1[c]c(-c2ccc([N+](=O)[O-])cc2)ccc1 + hydrogen atom, [H] | 112.4 |
| C-H | CCc1c[c]cc(-c2ccc([N+](=O)[O-])cc2)c1 + hydrogen atom, [H] | 112.7 |
| C-H | CCc1cc[c]c(-c2ccc([N+](=O)[O-])cc2)c1 + hydrogen atom, [H] | 112.9 |
| C-H | CCc1[c]ccc(-c2ccc([N+](=O)[O-])cc2)c1 + hydrogen atom, [H] | 113.0 |
| C-H | CCc1cccc(-c2[c]cc([N+](=O)[O-])cc2)c1 + hydrogen atom, [H] | 113.2 |
| C-H | CCc1cccc(-c2c[c]c([N+](=O)[O-])cc2)c1 + hydrogen atom, [H] | 115.4 |
| C-C | CCc1c[c]ccc1 + O=[N+]([O-])c1cc[c]cc1 | 119.0 |

CC(=O)NCCc1cccc(CO)c1:

| bond | radicals formed | bond dissociation enthalpy (kcal/mol) |
| --- | --- | --- |
| C-C | [CH2]NC(C)=O + [CH2]c1cccc(CO)c1 | 73.1 |
| C-O | [CH2]c1cccc(CCNC(C)=O)c1 + hydroxyl radical, [OH] | 81.7 |
| C-H | CC(=O)NCCc1cccc([CH]O)c1 + hydrogen atom, [H] | 83.4 |
| C-C | methyl radical, [CH3] + O=[C]NCCc1cccc(CO)c1 | 89.2 |
| C-H | CC(=O)NC[CH]c1cccc(CO)c1 + hydrogen atom, [H] | 89.4 |
| C-H | CC(=O)N[CH]Cc1cccc(CO)c1 + hydrogen atom, [H] | 95.7 |
| C-H | [CH2]C(=O)NCCc1cccc(CO)c1 + hydrogen atom, [H] | 97.0 |
| C-N | CC([NH])=O + [CH2]Cc1cccc(CO)c1 | 97.8 |
| C-N | acetyl radical, C[C]=O + [NH]CCc1cccc(CO)c1 | 98.2 |
| C-C | CC(=O)NCCc1c[c]ccc1 + [CH2]O | 99.5 |
| O-H | CC(=O)NCCc1cccc(C[O])c1 + hydrogen atom, [H] | 104.9 |
| C-C | [CH2]CNC(C)=O + OCc1c[c]ccc1 | 105.1 |
| N-H | CC(=O)[N]CCc1cccc(CO)c1 + hydrogen atom, [H] | 107.9 |
| C-H | CC(=O)NCCc1c[c]cc(CO)c1 + hydrogen atom, [H] | 112.5 |
| C-H | CC(=O)NCCc1[c]ccc(CO)c1 + hydrogen atom, [H] | 112.7 |
| C-H | CC(=O)NCCc1cc[c]c(CO)c1 + hydrogen atom, [H] | 112.9 |
| C-H | CC(=O)NCCc1[c]c(CO)ccc1 + hydrogen atom, [H] | 113.0 |

C=CC(=C=O)C[Si](C)(C)C:

| bond | radicals formed | bond dissociation enthalpy (kcal/mol) |
| --- | --- | --- |
| C-Si | [CH2]C(=C=O)C=C + C[Si](C)C | 81.6 |
| C-C | C=C[C]=C=O + [CH2][Si](C)(C)C | 83.5 |
| C-H | C=CC(=C=O)[CH][Si](C)(C)C + hydrogen atom, [H] | 88.2 |
| C-Si | C=CC(=C=O)C[Si](C)C + methyl radical, [CH3] | 92.7 |
| C-C | vinyl radical, [CH]=C + C[Si](C)(C)C[C]=C=O | 99.7 |
| C-H | [CH2][Si](C)(C)CC(=C=O)C=C + hydrogen atom, [H] | 101.1 |
| C-H | C=[C]C(=C=O)C[Si](C)(C)C + hydrogen atom, [H] | 105.2 |
| C-H | [CH]=CC(=C=O)C[Si](C)(C)C + hydrogen atom, [H] | 111.9 |